Calculated bond lengths and angles (gas phase, atoms numbered as in the SMILES, hydrogens last)

C=CCCSCN

bond: length (Å)
- C1=C2: 1.332
- C2-C3: 1.497
- C3-C4: 1.527
- C4-S5: 1.805
- S5-C6: 1.826
- C6-N7: 1.442

angle: value (degrees)
- C1-C2-C3: 124.4
- C2-C3-C4: 111.2
- C3-C4-S5: 114.4
- C4-S5-C6: 100.4
- S5-C6-N7: 117.5

N#CC#Cn1nnc(OCC(=O)c2ccsc2)n1

bond: length (Å)
- N1#C2: 1.161
- C2-C3: 1.373
- C3#C4: 1.205
- C4-N5: 1.343
- N5:N6: 1.347
- N6:N7: 1.290
- N7:C8: 1.364
- C8-O9: 1.320
- O9-C10: 1.418
- C10-C11: 1.525
- C11=O12: 1.210
- C11-C13: 1.473
- C13:C14: 1.426
- C14:C15: 1.361
- C15:S16: 1.715
- S16:C17: 1.701
- C8:N18: 1.315
- N18:N5: 1.348
- C17:C13: 1.375

angle: value (degrees)
- N1-C2-C3: 179.8
- C2-C3-C4: 179.8
- C3-C4-N5: 179.6
- C4-N5-N6: 122.9
- C4-N5-N18: 123.4
- N6-N5-N18: 113.7
- N5-N6-N7: 106.1
- N6-N7-C8: 106.2
- N7-C8-O9: 120.3
- N7-C8-N18: 113.8
- O9-C8-N18: 125.8
- C8-O9-C10: 114.9
- O9-C10-C11: 111.5
- C10-C11-O12: 120.8